Bond strengths (computed, isolated molecules, 298.15 K, some bonds left out, ±2 kJ/mol)

O=[N+]([O-])CSCF:

| bond | radicals formed | bond dissociation enthalpy (kJ/mol) |
| --- | --- | --- |
| C-N | O=[N+][O-] + [CH2]SCF | 219.9 |
| C-S | [CH2][N+](=O)[O-] + FC[S] | 299.9 |
| C-S | O=[N+]([O-])C[S] + [CH2]F | 320.4 |
| C-H | O=[N+]([O-])[CH]SCF + hydrogen atom ([H]) | 391.1 |
| C-H | O=[N+]([O-])CS[CH]F + hydrogen atom ([H]) | 408.9 |
| C-F | [CH2]SC[N+](=O)[O-] + fluorine atom ([F]) | 442.4 |

NC(=O)C(O)Cc1nc(OC(=O)n2ncnn2)cnc1O:

| bond | radicals formed | bond dissociation enthalpy (kJ/mol) |
| --- | --- | --- |
| C-C | NC(=O)[CH]O + [CH2]c1nc(OC(=O)n2ncnn2)cnc1O | 279.3 |
| C-O | NC(=O)C(O)Cc1nc([O])cnc1O + O=[C]n1ncnn1 | 307.1 |
| C-H | NC(=O)C(O)[CH]c1nc(OC(=O)n2ncnn2)cnc1O + hydrogen atom ([H]) | 357.4 |
| C-H | NC(=O)[C](O)Cc1nc(OC(=O)n2ncnn2)cnc1O + hydrogen atom ([H]) | 362.7 |
| C-C | N[C]=O + O=C(Oc1cnc(O)c(C[CH]O)n1)n1ncnn1 | 366.2 |
| O-H | NC(=O)C(O)Cc1nc(OC(=O)n2ncnn2)cnc1[O] + hydrogen atom ([H]) | 398.4 |
| C-O | NC(=O)[CH]Cc1nc(OC(=O)n2ncnn2)cnc1O + hydroxyl radical ([OH]) | 399.2 |
| C-N | NC(=O)C(O)Cc1nc(O[C]=O)cnc1O + C1=N[N]N=N1 | 412.4 |
| C-O | NC(=O)C(O)Cc1n[c]cnc1O + [O]C(=O)n1ncnn1 | 422.0 |
| C-N | amino radical ([NH2]) + O=[C]C(O)Cc1nc(OC(=O)n2ncnn2)cnc1O | 436.5 |
| C-C | [CH2]C(O)C(N)=O + O=C(Oc1cnc(O)[c]n1)n1ncnn1 | 447.6 |
| O-H | NC(=O)C([O])Cc1nc(OC(=O)n2ncnn2)cnc1O + hydrogen atom ([H]) | 453.2 |
| C-H | NC(=O)C(O)Cc1nc(OC(=O)n2ncnn2)[c]nc1O + hydrogen atom ([H]) | 455.1 |
| C-O | NC(=O)C(O)Cc1[c]ncc(OC(=O)n2ncnn2)n1 + hydroxyl radical ([OH]) | 482.8 |
| N-H | [NH]C(=O)C(O)Cc1nc(OC(=O)n2ncnn2)cnc1O + hydrogen atom ([H]) | 487.8 |
| C-H | NC(=O)C(O)Cc1nc(OC(=O)n2n[c]nn2)cnc1O + hydrogen atom ([H]) | 510.0 |

O=C(O)C1CCCC1CO:

| bond | radicals formed | bond dissociation enthalpy (kJ/mol) |
| --- | --- | --- |
| C-C | O=C(O)C1[CH]CCC1 + [CH2]O | 357.5 |
| C-H | O=C(O)[C]1CCCC1CO + hydrogen atom ([H]) | 371.4 |
| C-C | O=[C]O + OCC1[CH]CCC1 | 382.4 |
| C-H | O=C(O)C1CCCC1[CH]O + hydrogen atom ([H]) | 392.1 |
| C-O | [CH2]C1CCCC1C(=O)O + hydroxyl radical ([OH]) | 401.0 |
| C-H | O=C(O)C1CCC[C]1CO + hydrogen atom ([H]) | 402.6 |
| C-H | O=C(O)C1CC[CH]C1CO + hydrogen atom ([H]) | 405.5 |
| C-H | O=C(O)C1C[CH]CC1CO + hydrogen atom ([H]) | 405.5 |
| C-H | O=C(O)C1[CH]CCC1CO + hydrogen atom ([H]) | 412.1 |
| O-H | [O]CC1CCCC1C(=O)O + hydrogen atom ([H]) | 441.9 |
| C-O | O=[C]C1CCCC1CO + hydroxyl radical ([OH]) | 459.8 |
| O-H | [O]C(=O)C1CCCC1CO + hydrogen atom ([H]) | 460.7 |

NC(=O)C1(F)CCOC1:

| bond | radicals formed | bond dissociation enthalpy (kJ/mol) |
| --- | --- | --- |
| C-C | N[C]=O + F[C]1CCOC1 | 377.8 |
| C-H | NC(=O)C1(F)[CH]OCC1 + hydrogen atom ([H]) | 389.0 |
| C-H | NC(=O)C1(F)C[CH]OC1 + hydrogen atom ([H]) | 395.5 |
| C-H | NC(=O)C1(F)[CH]COC1 + hydrogen atom ([H]) | 419.1 |
| C-N | amino radical ([NH2]) + O=[C]C1(F)CCOC1 | 429.5 |
| C-F | NC(=O)[C]1CCOC1 + fluorine atom ([F]) | 456.2 |
| N-H | [NH]C(=O)C1(F)CCOC1 + hydrogen atom ([H]) | 486.6 |

CC(C)C(C)CN(C)C:

| bond | radicals formed | bond dissociation enthalpy (kJ/mol) |
| --- | --- | --- |
| C-N | C[N]CC(C)C(C)C + methyl radical ([CH3]) | 326.0 |
| C-C | C[CH]C(C)C + [CH2]N(C)C | 329.3 |
| C-N | [CH2]C(C)C(C)C + C[N]C | 331.2 |
| C-C | isopropyl radical (C[CH]C) + C[CH]CN(C)C | 354.3 |
| C-C | CC(C)[CH]CN(C)C + methyl radical ([CH3]) | 363.7 |
| C-C | methyl radical ([CH3]) + C[CH]C(C)CN(C)C | 366.1 |
| C-H | CC(C)C(C)[CH]N(C)C + hydrogen atom ([H]) | 385.0 |
| C-H | [CH2]N(C)CC(C)C(C)C + hydrogen atom ([H]) | 386.8 |
| C-H | C[C](C)C(C)CN(C)C + hydrogen atom ([H]) | 401.4 |
| C-H | C[C](CN(C)C)C(C)C + hydrogen atom ([H]) | 402.5 |
| C-H | [CH2]C(C)C(C)CN(C)C + hydrogen atom ([H]) | 422.8 |
| C-H | [CH2]C(CN(C)C)C(C)C + hydrogen atom ([H]) | 423.5 |

O=C1C(CCl)CCC1C1CCC1:

| bond | radicals formed | bond dissociation enthalpy (kJ/mol) |
| --- | --- | --- |
| C-C | O=C1[CH]CCC1C1CCC1 + [CH2]Cl | 336.1 |
| C-C | O=C1[CH]CCC1CCl + [CH]1CCC1 | 343.4 |
| C-Cl | [CH2]C1CCC(C2CCC2)C1=O + chlorine atom ([Cl]) | 355.0 |
| C-H | O=C1[C](C2CCC2)CCC1CCl + hydrogen atom ([H]) | 361.3 |
| C-H | O=C1[C](CCl)CCC1C1CCC1 + hydrogen atom ([H]) | 371.4 |
| C-H | O=C1C(CCl)CCC1[C]1CCC1 + hydrogen atom ([H]) | 409.6 |
| C-H | O=C1C([CH]Cl)CCC1C1CCC1 + hydrogen atom ([H]) | 409.9 |
| C-H | O=C1C(CCl)C[CH]C1C1CCC1 + hydrogen atom ([H]) | 413.5 |
| C-H | O=C1C(CCl)[CH]CC1C1CCC1 + hydrogen atom ([H]) | 414.4 |
| C-H | O=C1C(CCl)CCC1C1C[CH]C1 + hydrogen atom ([H]) | 418.4 |
| C-H | O=C1C(CCl)CCC1C1[CH]CC1 + hydrogen atom ([H]) | 419.9 |

C#CCCC(O)C(O)[SiH3]:

| bond | radicals formed | bond dissociation enthalpy (kJ/mol) |
| --- | --- | --- |
| C-Si | C#CCCC(O)[CH]O + [SiH3] | 320.8 |
| C-C | C#CCC[CH]O + O[CH][SiH3] | 326.8 |
| C-C | C#C[CH2] + [CH2]C(O)C(O)[SiH3] | 331.3 |
| C-C | C#CC[CH2] + O[CH]C(O)[SiH3] | 365.3 |
| C-H | C#CCCC(O)[C](O)[SiH3] + hydrogen atom ([H]) | 368.9 |
| C-H | C#C[CH]CC(O)C(O)[SiH3] + hydrogen atom ([H]) | 372.2 |
| C-O | C#CCCC(O)[CH][SiH3] + hydroxyl radical ([OH]) | 372.5 |
| Si-H | C#CCCC(O)C(O)[SiH2] + hydrogen atom ([H]) | 385.6 |
| C-H | C#CCC[C](O)C(O)[SiH3] + hydrogen atom ([H]) | 389.2 |
| C-O | C#CCC[CH]C(O)[SiH3] + hydroxyl radical ([OH]) | 399.7 |
| O-H | C#CCCC(O)C([O])[SiH3] + hydrogen atom ([H]) | 403.0 |
| C-H | C#CC[CH]C(O)C(O)[SiH3] + hydrogen atom ([H]) | 417.7 |
| O-H | C#CCCC([O])C(O)[SiH3] + hydrogen atom ([H]) | 449.1 |
| C-C | [C]#C + [CH2]CC(O)C(O)[SiH3] | 524.2 |
| C-H | [C]#CCCC(O)C(O)[SiH3] + hydrogen atom ([H]) | 558.6 |

CCc1cc(S)on1:

| bond | radicals formed | bond dissociation enthalpy (kJ/mol) |
| --- | --- | --- |
| S-H | CCc1cc([S])on1 + hydrogen atom ([H]) | 327.5 |
| C-H | C[CH]c1cc(S)on1 + hydrogen atom ([H]) | 378.5 |
| C-S | CCc1c[c]on1 + sulfanyl radical ([SH]) | 388.2 |
| C-H | [CH2]Cc1cc(S)on1 + hydrogen atom ([H]) | 426.1 |
| C-H | CCc1[c]c(S)on1 + hydrogen atom ([H]) | 508.4 |